**Electron affinities of radicals (calculated, gas phase, 298.15 K, ±2 kJ/mol)**

radical: anion, electron affinity (kJ/mol)
[CH2]C(=O)Nc1ccc(C=O)o1: [CH2-]C(=O)Nc1ccc(C=O)o1, 235
CC(=O)[N]c1ccc(C=O)o1: CC(=O)[N-]c1ccc(C=O)o1, 290
[CH2]C(=O)Nc1ccc(Cc2ccccc2)o1: [CH2-]C(=O)Nc1ccc(Cc2ccccc2)o1, 184
CC(=O)[N]c1ccc(Cc2ccccc2)o1: CC(=O)[N-]c1ccc(Cc2ccccc2)o1, 231
[CH2]C(=O)Nc1ccc(O)o1: [CH2-]C(=O)Nc1ccc(O)o1, 183
CC(=O)[N]c1ccc(O)o1: CC(=O)[N-]c1ccc(O)o1, 212
CC(=O)Nc1ccc([O])o1: CC(=O)Nc1ccc([O-])o1, 170
[CH2]C(=O)Nc1ccc(S)o1: [CH2-]C(=O)Nc1ccc(S)o1, 202
CC(=O)[N]c1ccc(S)o1: CC(=O)[N-]c1ccc(S)o1, 246
CC(=O)Nc1ccc([S])o1: CC(=O)Nc1ccc([S-])o1, 207
[CH2]C(=O)Oc1ccc(CO)o1: [CH2-]C(=O)Oc1ccc(CO)o1, 232
CC(=O)Oc1ccc(C[O])o1: CC(=O)Oc1ccc(C[O-])o1, 226
[CH2]C(=O)Oc1ccc(Cc2ccccc2)o1: [CH2-]C(=O)Oc1ccc(Cc2ccccc2)o1, 220